Bond dissociation enthalpy by substituent, calculated (gas phase, 298.15 K, ±2 kJ/mol):

{"substituent": "mercapto", "molecule": "CS(=O)(=O)C1=CCCC1S", "product": "CS(=O)(=O)C1=[C]CCC1S + [H]", "bond_dissociation_enthalpy_kj_per_mol": 486}
{"substituent": "4-pyridyl", "molecule": "CS(=O)(=O)C1=CCCC1c1ccncc1", "product": "CS(=O)(=O)C1=[C]CCC1c1ccncc1 + [H]", "bond_dissociation_enthalpy_kj_per_mol": 484}
{"substituent": "2-thienyl", "molecule": "CS(=O)(=O)C1=CCCC1c1cccs1", "product": "CS(=O)(=O)C1=[C]CCC1c1cccs1 + [H]", "bond_dissociation_enthalpy_kj_per_mol": 485}
{"substituent": "propargyl", "molecule": "C#CCC1CCC=C1S(C)(=O)=O", "product": "C#CCC1CC[C]=C1S(C)(=O)=O + [H]", "bond_dissociation_enthalpy_kj_per_mol": 482}
{"substituent": "bromo", "molecule": "CS(=O)(=O)C1=CCCC1Br", "product": "CS(=O)(=O)C1=[C]CCC1Br + [H]", "bond_dissociation_enthalpy_kj_per_mol": 487}
{"substituent": "H", "molecule": "CS(=O)(=O)C1=CCCC1", "product": "CS(=O)(=O)C1=[C]CCC1 + [H]", "bond_dissociation_enthalpy_kj_per_mol": 486}
{"substituent": "acetamido", "molecule": "CC(=O)NC1CCC=C1S(C)(=O)=O", "product": "CC(=O)NC1CC[C]=C1S(C)(=O)=O + [H]", "bond_dissociation_enthalpy_kj_per_mol": 486}
{"substituent": "silyl", "molecule": "CS(=O)(=O)C1=CCCC1[SiH3]", "product": "CS(=O)(=O)C1=[C]CCC1[SiH3] + [H]", "bond_dissociation_enthalpy_kj_per_mol": 486}